**Reaction thermochemistry (computed, gas phase, 298.15 K, ±3 kJ/mol)**

| reaction | reaction enthalpy (kJ/mol) | ΔG (kJ/mol) |
| --- | --- | --- |
| NC(=O)CC=CC(=O)CC(F)(F)F + C (methane) = CC(N)=O (acetamide) + CC=CC(=O)CC(F)(F)F | 11.4 | -8.0 |
| NC(=O)CC=CC(=O)CC(F)(F)F + BrBr (bromine) = NC(=O)CC(Br)C(Br)C(=O)CC(F)(F)F | -107.3 | -57.9 |
| NC(=O)CC=CC(=O)CC1CC1 + [H][H] (hydrogen) = NC(=O)CCCC(=O)CC1CC1 | -112.0 | -75.6 |
| NC(=O)CC=CC(=O)CC1CC1 + C (methane) = CC(=O)C=CCC(N)=O + CC1CC1 (methylcyclopropane) | 10.7 | 0.5 |
| NC(=O)CC=CC(=O)CCO + [H][H] (hydrogen) = NC(=O)CC=CC(O)CCO | -48.3 | -12.1 |
| NC(=O)CC=CC(=O)CCO + O (water) = NC(=O)CCC(O)C(=O)CCO | -51.4 | 3.2 |